Effects of one substituent, calculated (gas phase, 298.15 K, ±0.5 kcal/mol):

**Bond dissociation enthalpy**

substituent: molecule | product | bond dissociation enthalpy (kcal/mol)
- bromo: FC(F)(F)c1ccc(Br)[nH]1 | FC(F)(F)c1[c]cc(Br)[nH]1 + [H] | 120.4
- 2-oxopropyl: CC(=O)Cc1ccc(C(F)(F)F)[nH]1 | CC(=O)Cc1c[c]c(C(F)(F)F)[nH]1 + [H] | 120.4
- 4-cyanophenyl: N#Cc1ccc(-c2ccc(C(F)(F)F)[nH]2)cc1 | N#Cc1ccc(-c2c[c]c(C(F)(F)F)[nH]2)cc1 + [H] | 120.8
- nitro: O=[N+]([O-])c1ccc(C(F)(F)F)[nH]1 | O=[N+]([O-])c1c[c]c(C(F)(F)F)[nH]1 + [H] | 121.0
- H: FC(F)(F)c1ccc[nH]1 | FC(F)(F)c1[c]cc[nH]1 + [H] | 120.3
- dimethylamino: CN(C)c1ccc(C(F)(F)F)[nH]1 | CN(C)c1c[c]c(C(F)(F)F)[nH]1 + [H] | 120.1
- carbamoyl: NC(=O)c1ccc(C(F)(F)F)[nH]1 | NC(=O)c1c[c]c(C(F)(F)F)[nH]1 + [H] | 120.5
- ethynyl: C#Cc1ccc(C(F)(F)F)[nH]1 | C#Cc1c[c]c(C(F)(F)F)[nH]1 + [H] | 120.6
- acetamido: CC(=O)Nc1ccc(C(F)(F)F)[nH]1 | CC(=O)Nc1c[c]c(C(F)(F)F)[nH]1 + [H] | 120.7
- ethyl: CCc1ccc(C(F)(F)F)[nH]1 | CCc1c[c]c(C(F)(F)F)[nH]1 + [H] | 120.4
- cyanomethyl: N#CCc1ccc(C(F)(F)F)[nH]1 | N#CCc1c[c]c(C(F)(F)F)[nH]1 + [H] | 120.8
- methoxy: COc1ccc(C(F)(F)F)[nH]1 | COc1c[c]c(C(F)(F)F)[nH]1 + [H] | 120.1

**Deprotonation enthalpy**

substituent: molecule | product | deprotonation enthalpy (kcal/mol)
- cyano: CSCCCC#N | CSCC[CH-]C#N | 370.2
- carbamoyl: CSCCCC(N)=O | CSCC[CH-]C(N)=O | 369.8
- carboxy: CSCCCC(=O)O | CSCC[CH-]C(=O)O | 363.7
- methoxycarbonyl: COC(=O)CCCSC | COC(=O)[CH-]CCSC | 366.9
- methylsulfonyl: CSCCCS(C)(=O)=O | CSCC[CH-]S(C)(=O)=O | 363.8
- acetyl: CSCCCC(C)=O | CSCC[CH-]C(C)=O | 362.0
- nitro: CSCCC[N+](=O)[O-] | CSCC[CH-][N+](=O)[O-] | 349.9
- formyl: CSCCCC=O | CSCC[CH-]C=O | 358.7

**Exchange of chlorine for hydroxyl with O**

substituent: molecule | product | reaction enthalpy (kcal/mol)
- dimethylphosphino: CP(C)CCC(Cl)P(C)C | CP(C)CCC(O)P(C)C + Cl | 6.3
- fluoro: CP(C)CCC(F)Cl | CP(C)CCC(O)F + Cl | -3.7
- 4-methylphenyl: Cc1ccc(C(Cl)CCP(C)C)cc1 | Cc1ccc(C(O)CCP(C)C)cc1 + Cl | 4.8
- H: CP(C)CCCCl | CP(C)CCCO + Cl | 5.5
- methylsulfonyl: CP(C)CCC(Cl)S(C)(=O)=O | CP(C)CCC(O)S(C)(=O)=O + Cl | 0.1
- silyl: CP(C)CCC([SiH3])Cl | CP(C)CCC(O)[SiH3] + Cl | 7.2